## Computed tautomeric equilibria (gas phase, 298.15 K, from a machine-learned potential, ±0.014 eV)

tautomer A: tautomer B, ΔH (A to B) (eV), ΔG (A to B) (eV)
Cc1nc(F)co1: C=C1NC(F)=CO1, 1.268, 1.285
O=C(CF)NCO: OCN=C(O)CF, 0.725, 0.725
O=C(CF)NCO: OCNC(O)=CF, 1.238, 1.235
NCCNC[N+](=O)[O-]: NCCNC=[N+]([O-])O, 0.472, 0.446